# Geometry of CSCOC(F)(F)F, C3H5F3OS (calculated, isolated molecules, Å, at the energy minimum)

13
C3H5F3OS
C 0.3754 1.8886 1.2014
S 1.6241 0.6088 0.9840
C 0.8520 -0.3058 -0.3253
O -0.3147 -0.9855 0.1837
C -1.0631 -1.5833 -0.7521
F -2.0661 -2.1981 -0.1552
F -1.5717 -0.7146 -1.6365
F -0.3737 -2.4851 -1.4610
H 0.7248 2.5353 2.0019
H -0.5739 1.4454 1.4876
H 0.2634 2.4740 0.2916
H 1.5721 -1.0371 -0.6852
H 0.5514 0.3573 -1.1348

Rotational constants (GHz): 3.614, 0.868, 0.818